Proton affinities, computed (isolated molecules, 298.15 K, machine-learned potential, ±0.6 kcal/mol)

CCC1(Cl)CCC2CCCNC2(C(F)F)C1

ion formed,atom,proton affinity (kcal/mol)
CCC1(Cl)CCC2CCC[NH2+]C2(C(F)F)C1,N,231.8

CCC1(Cl)CCCCO1

ion formed,atom,proton affinity (kcal/mol)
CCC1(Cl)CCCC[OH+]1,O,193.9

CCC1(N=CN2CCC(F)CC2C(F)(F)F)CCCCC1

ion formed,atom,proton affinity (kcal/mol)
CCC1([NH+]=CN2CCC(F)CC2C(F)(F)F)CCCCC1,N,239.7

CCC1(NC(=O)C2CCC2)COC(NC(C)=O)CC(OC)C1

ion formed,atom,proton affinity (kcal/mol)
CCC1(NC(=[OH+])C2CCC2)COC(NC(C)=O)CC(OC)C1,O,228.8
CCC1(NC(=O)C2CCC2)COC(NC(C)=[OH+])CC(OC)C1,O,225.7
CCC1(NC(=O)C2CCC2)COC(NC(C)=O)CC([OH+]C)C1,O,214.8

CCC1(NOC=Nc2nnoc2C(=O)OC)CCCC1

ion formed,atom,proton affinity (kcal/mol)
CCC1(NOC=[NH+]c2nnoc2C(=O)OC)CCCC1,N,223.3
CCC1([NH2+]OC=Nc2nnoc2C(=O)OC)CCCC1,N,222.7
CCC1(NOC=Nc2nnoc2C(=[OH+])OC)CCCC1,O,210.2
CCC1(NOC=Nc2[nH+]noc2C(=O)OC)CCCC1,N,203.3
CCC1(NOC=Nc2n[nH+]oc2C(=O)OC)CCCC1,N,192.5

CCC1(NS(=O)(=O)C2CCCCN2)CN1

ion formed,atom,proton affinity (kcal/mol)
CCC1(NS(=O)(=O)C2CCCC[NH2+]2)CN1,N,237.8
CCC1(NS(=O)(=O)C2CCCCN2)C[NH2+]1,N,227.9

CCC1(NS(=O)(=O)c2cnon2)CC(Br)CO1

ion formed,atom,proton affinity (kcal/mol)
CCC1(NS(=O)(=O)c2cnon2)CC(Br)C[OH+]1,O,201.6
CCC1(NS(=O)(=O)c2cno[nH+]2)CC(Br)CO1,N,196.8
CCC1(NS(=O)(=O)c2c[nH+]on2)CC(Br)CO1,N,190.4
CCC1(NS(=O)(=[OH+])c2cnon2)CC(Br)CO1,O,190.2

CCC1(O)CCSC(Oc2ccc(P(C)C)cn2)C1

ion formed,atom,proton affinity (kcal/mol)
CCC1(O)CCSC(Oc2ccc(P(C)C)c[nH+]2)C1,N,230.3
CCC1(O)CCSC(Oc2ccc([PH+](C)C)cn2)C1,P,229.4
CCC1(O)CCSC([OH+]c2ccc(P(C)C)cn2)C1,O,211.5

CCC1(OC)CC(B(O)O)CCC1C(F)(F)F

ion formed,atom,proton affinity (kcal/mol)
CCC1([OH+]C)CC(B(O)O)CCC1C(F)(F)F,O,205.0
CCC1(OC)CC(B(O)[OH2+])CCC1C(F)(F)F,O,182.9

CCC1(OCC(CCO)C(F)F)CC(CCO)CN1C

ion formed,atom,proton affinity (kcal/mol)
CCC1(OCC(CCO)C(F)F)CC(CCO)C[NH+]1C,N,239.8

CCC1(OC[Si](C)(C)C)CCCNCOC1

ion formed,atom,proton affinity (kcal/mol)
CCC1(OC[Si](C)(C)C)CCC[NH2+]COC1,N,227.1